# Deprotonation enthalpies, calculated (gas phase, 298.15 K, ±0.02 eV)

## C=CC([SiH3])CC(C=C)S(C)(=O)=O

ion formed: atom | deprotonation enthalpy (eV)
C=C[C-](CC([SiH3])C=C)S(C)(=O)=O: C | 15.139
C=CC([SiH3])CC(C=C)S([CH2-])(=O)=O: C | 15.718

## CC(C)(C)C1CCC(=O)C(S)C1

CC(C)(C)C1CCC(=O)C([S-])C1: S | 14.809
CC(C)(C)C1CCC(=O)[C-](S)C1: C | 15.376

## CC(C)(C)C(N)C(=O)NCS(C)(=O)=O

CC(C)(C)C(N)C(=O)[N-]CS(C)(=O)=O: N | 14.709
[CH2-]S(=O)(=O)CNC(=O)C(N)C(C)(C)C: C | 15.547
CC(C)(C)C(N)C(=O)N[CH-]S(C)(=O)=O: C | 15.586
CC(C)(C)[C-](N)C(=O)NCS(C)(=O)=O: C | 15.672
CC(C)(C)C([NH-])C(=O)NCS(C)(=O)=O: N | 15.845